**Proton affinities (computed, isolated molecules, 298.15 K, machine-learned potential, ±0.6 kcal/mol)**

**CN(Cc1ccccc1)C(=O)CC(=O)O**

| ion formed | atom | proton affinity (kcal/mol) |
| --- | --- | --- |
| CN(Cc1ccccc1)C(=[OH+])CC(=O)O | O | 222.9 |

**CN(Cc1ccccc1)C(=O)CC(C)(C)C**

| ion formed | atom | proton affinity (kcal/mol) |
| --- | --- | --- |
| CN(Cc1ccccc1)C(=[OH+])CC(C)(C)C | O | 224.6 |

**CN(Cc1ccccc1)C(=O)CC(F)(F)F**

| ion formed | atom | proton affinity (kcal/mol) |
| --- | --- | --- |
| CN(Cc1ccccc1)C(=[OH+])CC(F)(F)F | O | 213.9 |

**CN(Cc1ccccc1)C(=O)CC1CC1**

| ion formed | atom | proton affinity (kcal/mol) |
| --- | --- | --- |
| CN(Cc1ccccc1)C(=[OH+])CC1CC1 | O | 226.1 |

**CN(Cc1ccccc1)C(=O)CCN**

| ion formed | atom | proton affinity (kcal/mol) |
| --- | --- | --- |
| CN(Cc1ccccc1)C(=O)CC[NH3+] | N | 235.3 |
| CN(Cc1ccccc1)C(=[OH+])CCN | O | 235.1 |

**CN(Cc1ccccc1)C(=O)CCO**

| ion formed | atom | proton affinity (kcal/mol) |
| --- | --- | --- |
| CN(Cc1ccccc1)C(=[OH+])CCO | O | 226.0 |